Distorted molecules: calculated positions (Å), relaxed positions (Å), forces (eV/Å, ±0.009) and work on the way back, half of force times distance (eV); atoms in the order of the SMILES, hydrogens last

# Cc1ccc([C@H]2N[C@H]2S)cc1

atom x y z x0 y0 z0 Fx Fy Fz work
C1 0.237 3.658 -0.154 0.194 3.580 -0.065 -7.198 -3.038 4.818 0.488
C2 0.197 2.220 0.206 0.053 2.095 0.112 -3.850 -6.242 -1.263 0.727
C3 -0.970 1.313 -0.595 -0.786 1.356 -0.723 5.088 -0.670 3.649 0.220
C4 -1.037 -0.074 -0.604 -0.911 -0.021 -0.583 3.670 5.047 2.671 0.393
C5 -0.042 -0.525 0.340 -0.195 -0.695 0.404 -6.041 -7.329 -1.690 1.031
C6 -0.313 -2.072 0.537 -0.288 -2.167 0.569 1.230 -4.354 1.846 0.252
N7 -1.132 -3.075 -0.326 -1.134 -2.904 -0.382 16.631 21.631 -8.738 2.077
C8 0.387 -3.127 -0.336 0.309 -3.122 -0.407 -4.160 5.633 -3.235 0.291
S9 1.206 -2.602 -1.936 1.260 -2.652 -1.836 0.396 -4.885 0.728 0.169
C10 0.573 0.039 1.346 0.642 0.037 1.245 1.925 3.466 -0.638 0.095
C11 0.819 1.437 1.199 0.763 1.414 1.099 -0.099 2.161 0.196 -0.032
H12 -0.853 4.009 -0.158 -0.778 4.053 -0.197 1.789 -0.145 -0.918 0.082
H13 0.872 3.845 -0.819 0.793 3.811 -0.945 4.552 2.010 -5.735 0.147
H14 0.542 3.888 0.772 0.679 4.034 0.797 1.700 2.701 3.191 0.354
H15 -1.254 1.840 -1.362 -1.355 1.866 -1.489 -2.586 2.993 -3.906 0.418
H16 -1.550 -0.597 -1.330 -1.569 -0.586 -1.227 -0.975 -1.477 -0.889 -0.045
H17 -0.261 -2.555 1.636 -0.283 -2.506 1.600 -0.110 1.911 -2.102 0.086
H18 -1.602 -3.640 -0.090 -1.607 -3.676 0.072 -13.913 -17.628 8.613 1.050
H19 0.549 -4.004 0.014 0.685 -4.054 -0.003 2.710 -5.341 2.364 0.298
H20 0.963 -1.424 -1.751 0.908 -1.360 -1.823 -0.818 4.244 0.624 0.136
H21 1.210 -0.518 1.966 1.202 -0.472 2.019 0.307 -0.701 1.083 0.011
H22 1.492 1.883 1.955 1.414 1.967 1.763 -0.248 0.014 -0.668 0.074

Sum of the work: 8.322 eV. Energy above the relaxed shape: 8.283 eV

# N#C[C@H]1N[C@H]1O

atom x y z x0 y0 z0 Fx Fy Fz work
N1 0.559 -1.931 -1.914 0.497 -1.922 -1.883 -0.355 -3.654 -3.385 -0.058
C2 0.612 -1.095 -1.173 0.633 -1.056 -1.128 0.656 5.382 5.620 0.238
C3 0.765 -0.029 -0.046 0.764 -0.003 -0.152 1.248 -0.605 -4.026 0.205
N4 -0.171 1.152 -0.323 -0.184 1.128 -0.321 1.473 2.863 -0.661 -0.045
C5 -0.404 0.335 0.760 -0.357 0.245 0.803 5.719 1.715 4.308 0.150
O6 -1.382 -0.425 0.769 -1.488 -0.526 0.843 -5.144 -3.553 3.900 0.596
H7 1.823 0.207 0.133 1.774 0.201 0.171 -0.755 -0.208 0.337 0.026
H8 0.267 2.096 -0.074 0.253 2.005 -0.070 -0.680 -1.966 -0.500 0.093
H9 -0.044 0.529 1.885 -0.091 0.586 1.793 -1.062 0.413 -2.483 0.151
H10 -1.821 -0.649 0.009 -1.800 -0.658 -0.057 -1.100 -0.387 -3.109 0.093

Sum of the work: 1.449 eV. Energy above the relaxed shape: 1.463 eV